# Calculated proton affinities (isolated molecules, 298.15 K, ±0.02 eV)

## CC(=O)C[Si](C)(CNN)C1CCCNC1

ion formed,atom,proton affinity (eV)
CC(=O)C[Si](C)(CNN)C1CCC[NH2+]C1,N,10.497
CC(=O)C[Si](C)(C[NH2+]N)C1CCCNC1,N,10.363
CC(=O)C[Si](C)(CN[NH3+])C1CCCNC1,N,10.075

## NC(=O)c1nccc(C(F)(F)F)n1

ion formed,atom,proton affinity (eV)
NC(=[OH+])c1nccc(C(F)(F)F)n1,O,9.244
NC(=O)c1nc(C(F)(F)F)cc[nH+]1,N,9.184
NC(=O)c1nccc(C(F)(F)F)[nH+]1,N,9.128

## COC1COC(N)C1

ion formed,atom,proton affinity (eV)
COC1COC([NH3+])C1,N,9.820

## O=CN(COC(F)(F)F)C[N+](=O)[O-]

ion formed,atom,proton affinity (eV)
O=[N+]([O-])CN(C=[OH+])COC(F)(F)F,O,8.190

## COC(=O)c1cnc(OC(C)=O)cn1

ion formed,atom,proton affinity (eV)
COC(=O)c1cnc(OC(C)=O)c[nH+]1,N,9.375
COC(=O)c1c[nH+]c(OC(C)=O)cn1,N,9.259
COC(=[OH+])c1cnc(OC(C)=O)cn1,O,8.998
C[OH+]C(=O)c1cnc(OC(C)=O)cn1,O,8.219